## Computed electron affinities of radicals (isolated molecules, 298.15 K, machine-learned potential, ±0.5 kcal/mol)

radical: anion, electron affinity (kcal/mol)
CC(C)(C)C1CCCC([S])O1: CC(C)(C)C1CCCC([S-])O1, 53.9